# Enthalpies of isomers, computed (isolated molecules, 298.15 K, from a machine-learned potential, ±0.3 kcal/mol)

## C17H20N4O2S

| isomer | relative enthalpy (kcal/mol) |
| --- | --- |
| O=C(Nc1cccnn1)c1csnc1[C@H](O)[C@@]12CCCC[C@@H]1CC2 | 0.0 |
| O=C(Nc1cccnn1)c1csnc1[C@H](O)[C@]12CCCC[C@H]1CC2 | 0.7 |
| O=C(Nc1cccnn1)c1csnc1[C@H](O)[C@]12CCCC[C@@H]1CC2 | 10.4 |
| O=C(Nc1cccnn1)c1csnc1[C@H](O)[C@@]12CCCC[C@H]1CC2 | 10.6 |

## C8H16BFO8S3

| isomer | relative enthalpy (kcal/mol) |
| --- | --- |
| C[C@H](O[C@H]1[C@@H](F)S[C@H](S(C)(=O)=O)[C@@]1(O)S(C)(=O)=O)B(O)O | 0.0 |
| C[C@H](O[C@H]1[C@H](F)S[C@@H](S(C)(=O)=O)[C@]1(O)S(C)(=O)=O)B(O)O | 4.4 |
| C[C@H](O[C@H]1[C@H](F)S[C@H](S(C)(=O)=O)[C@]1(O)S(C)(=O)=O)B(O)O | 5.3 |
| C[C@H](O[C@H]1[C@H](F)S[C@@H](S(C)(=O)=O)[C@@]1(O)S(C)(=O)=O)B(O)O | 7.1 |

## C15H14FNO

| isomer | relative enthalpy (kcal/mol) |
| --- | --- |
| C=C[C@H](N/C=C/c1ccc(F)cc1)c1ccco1 | 0.0 |
| C=C[C@H](N/C=C\c1ccc(F)cc1)c1ccco1 | 0.7 |